Electron affinities of radicals, calculated (gas phase, 298.15 K, machine-learned potential, ±1.9 kJ/mol):

radical	anion	electron affinity (kJ/mol)
[O]C(CC1CO1)=NO	[O-]C(CC1CO1)=NO	218.1
[O]C(CCF)=NO	[O-]C(CCF)=NO	280.7